Computed forces (hartree/bohr, ±0.00018) and positions (bohr), distorted molecules. Atoms in the order of the SMILES, hydrogens last

## C=C[C@H](N/C=C\CC)S(C)(=O)=O

Energy above the relaxed shape: 0.2574 hartree

C1: force (-0.0577, -0.0094, -0.0121); at (5.577, -0.077, -1.278)
C2: force (0.2646, 0.0072, -0.0091); at (3.620, 0.957, -2.881)
C3: force (-0.2160, -0.0424, 0.0434); at (1.266, 1.174, -2.333)
N4: force (0.0383, -0.0409, -0.0926); at (0.239, 0.268, 0.152)
C5: force (0.0295, 0.0936, 0.2183); at (0.801, 1.786, 1.905)
C6: force (-0.0188, -0.0031, -0.1241); at (-0.333, 1.622, 4.642)
C7: force (0.1335, -0.0376, -0.0512); at (-3.153, 0.161, 4.954)
C8: force (0.0099, 0.0784, -0.0201); at (-5.401, 1.556, 4.511)
S9: force (0.0075, 0.1752, -0.0678); at (-0.446, -1.250, -4.542)
C10: force (-0.0498, -0.1018, 0.0564); at (0.991, -3.954, -4.460)
O11: force (-0.0403, -0.0543, 0.0510); at (0.365, 0.127, -6.974)
O12: force (0.0059, -0.0183, -0.0139); at (-2.998, -1.311, -3.562)
H13: force (-0.0139, -0.0099, 0.0182); at (7.491, 0.145, -2.118)
H14: force (0.0195, 0.0424, -0.0578); at (5.056, -1.341, 0.644)
H15: force (-0.0306, -0.0298, 0.0397); at (4.526, 2.110, -4.611)
H16: force (0.0106, -0.0001, -0.0238); at (0.164, 2.916, -2.548)
H17: force (-0.0250, -0.0069, 0.0007); at (-1.460, -0.468, 0.012)
H18: force (-0.0525, -0.0422, -0.0018); at (2.681, 3.156, 1.760)
H19: force (0.0035, 0.0043, 0.0013); at (0.146, 3.055, 5.998)
H20: force (-0.0185, -0.0275, 0.0420); at (-2.534, -0.460, 6.707)
H21: force (-0.0061, 0.0200, 0.0362); at (-2.943, -1.459, 3.445)
H22: force (0.0001, 0.0250, -0.0133); at (-7.025, 0.348, 5.067)
H23: force (-0.0289, -0.0371, -0.0026); at (-5.006, 3.535, 5.436)
H24: force (-0.0375, -0.0155, 0.0230); at (-4.945, 2.207, 2.464)
H25: force (0.0019, 0.0045, -0.0221); at (0.924, -4.556, -2.396)
H26: force (0.0623, 0.0086, -0.0255); at (2.778, -4.127, -5.070)
H27: force (0.0087, 0.0176, 0.0077); at (-0.212, -5.395, -5.466)

Bond to hydrogen, length, relaxed length, force on H away from its neighbour:
C1–H13 2.102 2.041 -0.0210
C1–H14 2.359 2.043 -0.0741
C2–H15 2.268 2.046 -0.0577
C3–H16 2.072 2.078 -0.0033
N4–H17 1.857 1.914 0.0256
C5–H18 2.331 2.043 -0.0670
C6–H19 2.030 2.044 0.0047
C7–H20 1.960 2.061 0.0404
C7–H21 2.224 2.063 -0.0397
C8–H22 2.099 2.057 -0.0180
C8–H23 2.220 2.058 -0.0393
C8–H24 2.196 2.060 -0.0338
C10–H25 2.151 2.054 -0.0225
C10–H26 1.896 2.048 0.0661
C10–H27 2.130 2.054 -0.0205

## O=C(O)/C=C\c1ccncc1

Energy above the relaxed shape: 0.2765 hartree

O1: force (0.0181, 0.0578, -0.1248); at (-0.943, 4.272, 2.107)
C2: force (-0.0257, -0.0475, 0.0720); at (-0.629, 4.958, -0.317)
O3: force (-0.0247, 0.0168, 0.1460); at (-0.883, 7.295, -1.425)
C4: force (0.0391, -0.0750, -0.0161); at (-0.260, 3.235, -2.417)
C5: force (-0.0715, 0.1671, 0.0224); at (0.514, 0.634, -2.513)
C6: force (-0.0416, -0.0515, 0.1397); at (0.302, -1.107, -0.698)
C7: force (0.0027, -0.0727, 0.0370); at (2.122, -2.824, -0.574)
C8: force (-0.0147, 0.0006, 0.0529); at (2.067, -4.813, 1.038)
N9: force (0.3730, -0.3278, -0.0186); at (0.406, -4.802, 3.077)
C10: force (-0.3194, 0.2107, 0.0718); at (-1.195, -3.492, 2.994)
C11: force (-0.1182, 0.2101, -0.1496); at (-1.331, -1.663, 1.399)
H12: force (0.0217, -0.0189, -0.0895); at (-1.428, 8.150, 0.632)
H13: force (-0.0003, 0.0053, -0.0044); at (-0.146, 4.158, -4.219)
H14: force (0.0223, -0.0245, -0.0840); at (0.798, -0.117, -4.192)
H15: force (0.0779, -0.0035, -0.0823); at (3.349, -3.016, -1.916)
H16: force (0.0198, -0.0053, -0.0038); at (3.141, -6.495, 0.938)
H17: force (-0.0216, 0.0077, 0.0110); at (-2.569, -3.647, 4.464)
H18: force (0.0631, -0.0493, 0.0203); at (-3.382, -0.185, 1.150)

Bond to hydrogen, length, relaxed length, force on H away from its neighbour:
O3–H12 2.293 1.827 -0.0925
C4–H13 2.028 2.042 0.0063
C5–H14 1.861 2.051 0.0891
C7–H15 1.828 2.042 0.1130
C8–H16 1.998 2.043 0.0153
C10–H17 2.018 2.045 0.0221
C11–H18 2.540 2.036 -0.0816

## CC(=O)O[C@H](Cl)CCC1CCC1

Energy above the relaxed shape: 0.0201 hartree

C1: force (0.0051, -0.0135, 0.0070); at (5.220, -0.391, -6.700)
C2: force (-0.0905, 0.0059, -0.0768); at (5.350, -1.119, -3.961)
O3: force (0.0939, 0.0024, 0.0721); at (7.091, -0.969, -2.710)
O4: force (0.0002, -0.0068, 0.0151); at (2.989, -1.835, -3.161)
C5: force (-0.0265, -0.0099, 0.0018); at (2.926, -2.667, -0.622)
Cl6: force (0.0024, 0.0080, -0.0002); at (3.641, -6.028, -0.539)
C7: force (0.0323, 0.0336, -0.0435); at (0.202, -2.311, 0.431)
C8: force (-0.0100, -0.0547, 0.0317); at (-0.442, 0.591, 0.465)
C9: force (0.0051, 0.0390, 0.0241); at (-3.087, 0.841, 1.519)
C10: force (0.0169, 0.0110, -0.0221); at (-3.635, 0.236, 4.379)
C11: force (-0.0233, -0.0257, -0.0060); at (-5.297, 2.616, 4.495)
C12: force (0.0042, -0.0212, 0.0051); at (-3.929, 3.643, 2.166)
H13: force (0.0073, 0.0038, -0.0053); at (6.979, 0.479, -7.192)
H14: force (-0.0138, 0.0139, -0.0016); at (3.669, 0.830, -7.032)
H15: force (0.0018, -0.0064, -0.0040); at (4.879, -2.055, -7.826)
H16: force (0.0005, -0.0015, 0.0014); at (4.379, -1.720, 0.466)
H17: force (-0.0046, -0.0038, 0.0008); at (-1.038, -3.267, -0.888)
H18: force (-0.0040, -0.0081, 0.0241); at (0.134, -3.168, 2.222)
H19: force (0.0014, 0.0081, 0.0054); at (0.955, 1.503, 1.641)
H20: force (0.0022, 0.0126, -0.0292); at (-0.334, 1.293, -1.377)
H21: force (-0.0067, -0.0074, -0.0086); at (-4.488, -0.014, 0.335)
H22: force (-0.0089, -0.0090, 0.0072); at (-4.322, -1.620, 4.779)
H23: force (0.0057, -0.0030, 0.0047); at (-1.914, 0.597, 5.425)
H24: force (0.0087, 0.0067, 0.0015); at (-7.264, 2.059, 4.036)
H25: force (0.0014, 0.0106, 0.0062); at (-5.315, 3.595, 6.267)
H26: force (-0.0030, 0.0102, -0.0060); at (-5.040, 4.589, 0.765)
H27: force (0.0022, 0.0051, -0.0050); at (-2.287, 4.708, 2.776)

Bond to hydrogen, length, relaxed length, force on H away from its neighbour:
C1–H13 2.023 2.047 0.0093
C1–H14 2.002 2.055 0.0194
C1–H15 2.038 2.058 0.0071
C5–H16 2.047 2.053 0.0004
C7–H17 2.047 2.061 0.0040
C7–H18 1.987 2.060 0.0254
C8–H19 2.041 2.068 0.0077
C8–H20 1.974 2.064 0.0318
C9–H21 2.024 2.066 0.0128
C10–H22 2.019 2.056 0.0127
C10–H23 2.046 2.063 0.0067
C11–H24 2.095 2.057 -0.0103
C11–H25 2.025 2.055 0.0105
C12–H26 2.023 2.056 0.0106
C12–H27 2.050 2.061 0.0029